**Computed reaction enthalpies from bond strengths (gas phase, 298.15 K, bond dissociation enthalpies in kJ/mol, from a machine-learned potential, ±2 kJ/mol)**

CC(CN)CN(C)C + BrBr (bromine) → CN(C)CBr + CC(Br)CN: ΔH -65 kJ/mol
  broken: C-C in CC(CN)CN(C)C 338, Br-Br in BrBr (bromine) 192
  formed: C-Br in CN(C)CBr 290, C-Br in CC(Br)CN 305

NCN1CCC(F)C1 + S (hydrogen sulfide) → FC1CCN(S)C1 + CN (methylamine): ΔH 51 kJ/mol
  broken: N-C in NCN1CCC(F)C1 307, S-H in S (hydrogen sulfide) 380
  formed: N-S in FC1CCN(S)C1 248, C-H in CN (methylamine) 388